Computed conformers (isolated molecules, atoms numbered as in the SMILES, hydrogens last, ±0.004 eV):

C#C[C@@H]1SCCC[C@@H]2N[C@]2(C(F)(F)F)[C@H]1C(F)F:

conformer	shape	relative energy (eV)
1	N9-C10-C11-F12 15°; C10-C15-C16-F17 -146°	0.000
2	N9-C10-C11-F12 -69°; C10-C15-C16-F17 -152°	0.097
3	N9-C10-C11-F12 166°; C10-C15-C16-F17 -151°	0.151
4	N9-C10-C11-F12 159°; C10-C15-C16-F17 -50°	0.220
5	N9-C10-C11-F12 34°; C10-C15-C16-F17 64°	0.231

C#C[C@@H]1SCCC[C@H]2N[C@@]2(C(F)(F)F)[C@H]1C(F)F:

conformer	shape	relative energy (eV)
1	N9-C10-C11-F12 106°; C10-C15-C16-F17 171°	0.000
2	N9-C10-C11-F12 -46°; C10-C15-C16-F17 -160°	0.020
3	N9-C10-C11-F12 -139°; C10-C15-C16-F17 79°	0.054
4	N9-C10-C11-F12 -42°; C10-C15-C16-F17 68°	0.055
5	N9-C10-C11-F12 -165°; C10-C15-C16-F17 -166°	0.115

C#C[C@@H]1SCN(C#N)[C@@H]2C[C@@](NN)(C(C)=O)S[C@@H](CC)[C@@H]12:

conformer	shape	relative energy (eV)
1	C10-C11-N12-N13 62°; C11-N12-N13-H30 87°; C10-C11-C14-C15 43°; S17-C18-C19-C20 -159°	0.000
2	C10-C11-N12-N13 78°; C11-N12-N13-H30 108°; C10-C11-C14-C15 -171°; S17-C18-C19-C20 -145°; hydrogen bond N13-H···N8 2.15 Å	0.011
3	C10-C11-N12-N13 179°; C11-N12-N13-H30 76°; C10-C11-C14-C15 -79°; S17-C18-C19-C20 -66°	0.070
4	C10-C11-N12-N13 64°; C11-N12-N13-H30 -151°; C10-C11-C14-C15 43°; S17-C18-C19-C20 -60°	0.112
5	C10-C11-N12-N13 64°; C11-N12-N13-H30 85°; C10-C11-C14-C15 45°; S17-C18-C19-C20 68°	0.132

C#C[C@@H]1SCN(C#N)[C@@H]2C[C@](NN)(C(C)=O)S[C@@H](CC)[C@@H]12:

conformer	shape	relative energy (eV)
1	C10-C11-N12-N13 -65°; C11-N12-N13-H30 -87°; C10-C11-C14-C15 -38°; S17-C18-C19-C20 -62°; N6 on C9 equatorial; N12 on C11 axial; C14 on C11 equatorial; C19 on C18 axial; C3 on C21 equatorial	0.000
2	C10-C11-N12-N13 -171°; C11-N12-N13-H30 -42°; C10-C11-C14-C15 70°; S17-C18-C19-C20 -59°; N6 on C9 equatorial; N12 on C11 axial; C14 on C11 equatorial; C19 on C18 axial; C3 on C21 equatorial	0.107
3	C10-C11-N12-N13 170°; C11-N12-N13-H30 87°; C10-C11-C14-C15 51°; S17-C18-C19-C20 -66°; N6 on C9 equatorial; N12 on C11 axial; C14 on C11 equatorial; C19 on C18 axial; C3 on C21 equatorial	0.152
4	C10-C11-N12-N13 -173°; C11-N12-N13-H30 -73°; C10-C11-C14-C15 66°; S17-C18-C19-C20 -59°; N6 on C9 equatorial; N12 on C11 axial; C14 on C11 equatorial; C19 on C18 axial; C3 on C21 equatorial	0.240
5	C10-C11-N12-N13 -75°; C11-N12-N13-H30 142°; C10-C11-C14-C15 161°; S17-C18-C19-C20 -162°	0.307

C#C[C@@H]1SCNC[C@@H]1OCC:

conformer	shape	relative energy (eV)
1	C7-C8-O9-C10 173°; C8-O9-C10-C11 -169°; C2 on C3 axial; O9 on C8 equatorial	0.000
2	C7-C8-O9-C10 84°; C8-O9-C10-C11 179°; C2 on C3 axial; O9 on C8 equatorial	0.049
3	C7-C8-O9-C10 174°; C8-O9-C10-C11 -167°; C2 on C3 equatorial; O9 on C8 axial	0.087
4	C7-C8-O9-C10 -75°; C8-O9-C10-C11 -179°; C2 on C3 equatorial; O9 on C8 axial	0.299
5	C7-C8-O9-C10 66°; C8-O9-C10-C11 170°; C2 on C3 equatorial; O9 on C8 axial	0.304

C#C[C@@H]1SCNC[C@H]1OCC:

conformer	shape	relative energy (eV)
1	C7-C8-O9-C10 -178°; C8-O9-C10-C11 167°; C2 on C3 axial; O9 on C8 axial	0.000
2	C7-C8-O9-C10 -154°; C8-O9-C10-C11 85°; C2 on C3 axial; O9 on C8 axial	0.068
3	C7-C8-O9-C10 -95°; C8-O9-C10-C11 178°; C2 on C3 equatorial; O9 on C8 equatorial	0.173
4	C7-C8-O9-C10 -126°; C8-O9-C10-C11 76°; C2 on C3 equatorial; O9 on C8 equatorial	0.185
5	C7-C8-O9-C10 -151°; C8-O9-C10-C11 83°; C2 on C3 axial; O9 on C8 axial	0.306